Conformers (computed, isolated molecules, atoms numbered as in the SMILES, hydrogens last, ±0.1 kcal/mol):

C[C@H](Cc1ccco1)OC(=O)C[C@@H]1CO1

conformer: shape | energy above the lowest (kcal/mol)
1: C1-C2-C3-C4 -67°; C2-C3-C4-C5 96°; C1-C2-O9-C10 -165°; C2-O9-C10-O11 6°; O9-C10-C12-C13 -180° | 0.00
2: C1-C2-C3-C4 63°; C2-C3-C4-C5 -117°; C1-C2-O9-C10 -81°; C2-O9-C10-O11 0°; O9-C10-C12-C13 -146° | 0.19
3: C1-C2-C3-C4 64°; C2-C3-C4-C5 88°; C1-C2-O9-C10 -158°; C2-O9-C10-O11 0°; O9-C10-C12-C13 -160° | 0.21
4: C1-C2-C3-C4 62°; C2-C3-C4-C5 -117°; C1-C2-O9-C10 -156°; C2-O9-C10-O11 0°; O9-C10-C12-C13 -178° | 0.22
5: C1-C2-C3-C4 63°; C2-C3-C4-C5 -118°; C1-C2-O9-C10 -82°; C2-O9-C10-O11 -2°; O9-C10-C12-C13 -79° | 0.58

C[C@H](Cc1ccco1)OC(=O)CCCO

1: C1-C2-C3-C4 -72°; C2-C3-C4-C5 97°; C1-C2-O9-C10 -169°; C2-O9-C10-O11 8°; O9-C10-C12-C13 167° | 0.00
2: C1-C2-C3-C4 63°; C2-C3-C4-C5 87°; C1-C2-O9-C10 -82°; C2-O9-C10-O11 -2°; O9-C10-C12-C13 -167°; hydrogen bond O15-H···O11 2.19 Å | 0.10
3: C1-C2-C3-C4 64°; C2-C3-C4-C5 89°; C1-C2-O9-C10 -158°; C2-O9-C10-O11 1°; O9-C10-C12-C13 -168°; hydrogen bond O15-H···O11 1.87 Å | 0.11
4: C1-C2-C3-C4 -55°; C2-C3-C4-C5 -89°; C1-C2-O9-C10 -157°; C2-O9-C10-O11 -1°; O9-C10-C12-C13 -112°; hydrogen bond O15-H···O11 1.92 Å | 0.60
5: C1-C2-C3-C4 -53°; C2-C3-C4-C5 -85°; C1-C2-O9-C10 -78°; C2-O9-C10-O11 -3°; O9-C10-C12-C13 172°; hydrogen bond O15-H···O11 1.88 Å | 0.78

C[C@H](Cc1ccco1)OC(=O)C[N+](=O)[O-]

1: C1-C2-C3-C4 177°; C2-C3-C4-C5 96°; C1-C2-O9-C10 -88°; C2-O9-C10-O11 3°; O9-C10-C12-N13 -1° | 0.00
2: C1-C2-C3-C4 179°; C2-C3-C4-C5 -104°; C1-C2-O9-C10 -143°; C2-O9-C10-O11 11°; O9-C10-C12-N13 176° | 0.10
3: C1-C2-C3-C4 -67°; C2-C3-C4-C5 97°; C1-C2-O9-C10 -166°; C2-O9-C10-O11 6°; O9-C10-C12-N13 -173° | 0.63
4: C1-C2-C3-C4 62°; C2-C3-C4-C5 -115°; C1-C2-O9-C10 -156°; C2-O9-C10-O11 5°; O9-C10-C12-N13 38° | 0.79

C[C@H](Cc1ccco1)OC(=O)Cc1ccccc1

1: C1-C2-C3-C4 -59°; C2-C3-C4-C5 -95°; C1-C2-O9-C10 -161°; C2-O9-C10-O11 3°; O9-C10-C12-C13 83° | 0.00
2: C1-C2-C3-C4 65°; C2-C3-C4-C5 89°; C1-C2-O9-C10 -156°; C2-O9-C10-O11 -3°; O9-C10-C12-C13 -84° | 1.88
3: C1-C2-C3-C4 -179°; C2-C3-C4-C5 112°; C1-C2-O9-C10 -82°; C2-O9-C10-O11 2°; O9-C10-C12-C13 -50° | 2.04
4: C1-C2-C3-C4 179°; C2-C3-C4-C5 110°; C1-C2-O9-C10 -82°; C2-O9-C10-O11 2°; O9-C10-C12-C13 -19° | 2.11
5: C1-C2-C3-C4 -67°; C2-C3-C4-C5 95°; C1-C2-O9-C10 -162°; C2-O9-C10-O11 2°; O9-C10-C12-C13 -79° | 2.15

C[C@H](Cc1cccs1)OC(=O)CCC(=O)O

1: C1-C2-C3-C4 67°; C2-C3-C4-C5 -104°; C1-C2-O9-C10 -157°; C2-O9-C10-O11 3°; O9-C10-C12-C13 161° | 0.00
2: C1-C2-C3-C4 -52°; C2-C3-C4-C5 103°; C1-C2-O9-C10 -155°; C2-O9-C10-O11 3°; O9-C10-C12-C13 160° | 0.16
3: C1-C2-C3-C4 64°; C2-C3-C4-C5 -111°; C1-C2-O9-C10 -80°; C2-O9-C10-O11 -2°; O9-C10-C12-C13 -160° | 0.46
4: C1-C2-C3-C4 68°; C2-C3-C4-C5 -107°; C1-C2-O9-C10 -157°; C2-O9-C10-O11 5°; O9-C10-C12-C13 28° | 1.10
5: C1-C2-C3-C4 -180°; C2-C3-C4-C5 -90°; C1-C2-O9-C10 -133°; C2-O9-C10-O11 5°; O9-C10-C12-C13 172° | 1.25

C[C@H](Cc1ccncc1)OC(=O)CC(C)(C)C

1: C1-C2-C3-C4 70°; C2-C3-C4-C5 71°; C1-C2-O10-C11 -158°; C2-O10-C11-O12 2°; O10-C11-C13-C14 100° | 0.00
2: C1-C2-C3-C4 72°; C2-C3-C4-C5 -103°; C1-C2-O10-C11 -156°; C2-O10-C11-O12 0°; O10-C11-C13-C14 106° | 0.03
3: C1-C2-C3-C4 -179°; C2-C3-C4-C5 -54°; C1-C2-O10-C11 -121°; C2-O10-C11-O12 -2°; O10-C11-C13-C14 79° | 0.07
4: C1-C2-C3-C4 73°; C2-C3-C4-C5 75°; C1-C2-O10-C11 -156°; C2-O10-C11-O12 -1°; O10-C11-C13-C14 -101° | 0.13
5: C1-C2-C3-C4 177°; C2-C3-C4-C5 90°; C1-C2-O10-C11 -89°; C2-O10-C11-O12 0°; O10-C11-C13-C14 158° | 0.77